**Vibrations, computed (gas phase, harmonic)**

CO[C@@H]1N[C@H](/C=N/O)CO1, C5H10N2O3:

Vibrational wavenumbers, cm⁻¹: 28, 80, 100, 138, 196, 206, 220, 287, 367, 412, 457, 459, 542, 569, 701, 771, 870, 928, 958, 966, 983, 991, 1050, 1069, 1112, 1147, 1158, 1176, 1187, 1228, 1254, 1272, 1297, 1338, 1360, 1383, 1400, 1433, 1459, 1481, 1500, 1522, 1528, 1699, 3018, 3047, 3068, 3090, 3092, 3124, 3136, 3153, 3561, 3842
Zero-point energy: 103.5 kcal/mol
Entropy at 298.15 K (vibrations below 60 cm^-1 counted as 60): 417.0 J/(mol K)
Rotational constants (GHz): 2.502, 0.759, 0.675

CO[C@@H]1N[C@H](/C=N\O)CO1, C5H10N2O3:

Vibrational wavenumbers, cm⁻¹: 46, 70, 108, 139, 184, 219, 281, 292, 398, 416, 500, 545, 578, 667, 754, 816, 837, 876, 894, 917, 964, 996, 1036, 1060, 1100, 1123, 1156, 1159, 1188, 1230, 1241, 1277, 1291, 1329, 1347, 1371, 1379, 1422, 1460, 1485, 1499, 1521, 1525, 1709, 3017, 3066, 3074, 3093, 3095, 3144, 3156, 3208, 3561, 3849
Zero-point energy: 103.9 kcal/mol
Entropy at 298.15 K (vibrations below 60 cm^-1 counted as 60): 411.3 J/(mol K)
Rotational constants (GHz): 2.610, 0.849, 0.814

Cc1ccc(CN)n1[C@@H]([C@@H](C)O)N(C)C, C11H21N3O:

Vibrational wavenumbers, cm⁻¹: 36, 66, 84, 101, 121, 172, 174, 185, 210, 234, 241, 249, 251, 268, 288, 307, 327, 359, 383, 399, 429, 453, 474, 527, 555, 597, 628, 642, 694, 728, 782, 817, 851, 883, 891, 911, 965, 983, 991, 1016, 1041, 1052, 1061, 1067, 1070, 1076, 1123, 1133, 1163, 1174, 1201, 1227, 1248, 1263, 1299, 1308, 1330, 1333, 1344, 1372, 1393, 1409, 1418, 1424, 1445, 1448, 1451, 1469, 1480, 1491, 1496, 1499, 1502, 1508, 1509, 1512, 1514, 1522, 1556, 1619, 1668, 2956, 2962, 2991, 3006, 3021, 3024, 3044, 3078, 3079, 3095, 3097, 3123, 3129, 3137, 3141, 3150, 3238, 3253, 3491, 3577, 3706
Zero-point energy: 201.3 kcal/mol
Entropy at 298.15 K (vibrations below 60 cm^-1 counted as 60): 526.3 J/(mol K)
Rotational constants (GHz): 0.686, 0.592, 0.491

c1nnc2c(n1)CC[C@@H]1OCCC[C@@H]21, C10H13N3O:

Vibrational wavenumbers, cm⁻¹: 67, 82, 168, 190, 232, 263, 332, 342, 368, 409, 431, 444, 486, 501, 549, 562, 617, 689, 763, 809, 848, 858, 871, 902, 911, 962, 971, 999, 1011, 1033, 1064, 1072, 1110, 1130, 1139, 1150, 1178, 1200, 1201, 1234, 1248, 1262, 1283, 1300, 1308, 1329, 1345, 1366, 1374, 1377, 1386, 1399, 1411, 1422, 1454, 1476, 1485, 1498, 1506, 1511, 1570, 1582, 2928, 2983, 3003, 3028, 3038, 3041, 3050, 3091, 3103, 3111, 3113, 3118, 3206
Zero-point energy: 142.7 kcal/mol
Entropy at 298.15 K (vibrations below 60 cm^-1 counted as 60): 423.4 J/(mol K)
Rotational constants (GHz): 1.450, 0.537, 0.405

c1nnc2c(n1)CC[C@@H]1OCCC[C@H]21, C10H13N3O:

Vibrational wavenumbers, cm⁻¹: 66, 82, 160, 189, 261, 281, 323, 353, 376, 408, 434, 481, 504, 543, 546, 573, 658, 716, 761, 808, 838, 866, 878, 899, 903, 931, 967, 990, 1002, 1012, 1058, 1075, 1085, 1108, 1124, 1140, 1166, 1201, 1204, 1220, 1242, 1261, 1282, 1303, 1312, 1332, 1359, 1369, 1377, 1383, 1390, 1396, 1406, 1419, 1455, 1471, 1485, 1492, 1493, 1511, 1572, 1584, 2980, 2983, 3020, 3035, 3045, 3048, 3060, 3094, 3104, 3112, 3112, 3123, 3203
Zero-point energy: 143.0 kcal/mol
Entropy at 298.15 K (vibrations below 60 cm^-1 counted as 60): 420.0 J/(mol K)
Rotational constants (GHz): 1.196, 0.668, 0.512

O=C(C[C@@H](O)CCl)CC(F)(F)F, C6H8ClF3O2:

Vibrational wavenumbers, cm⁻¹: 22, 37, 66, 88, 112, 126, 175, 214, 276, 346, 381, 401, 405, 436, 504, 506, 528, 544, 656, 682, 795, 828, 846, 887, 904, 937, 1034, 1069, 1093, 1118, 1175, 1186, 1200, 1250, 1277, 1293, 1304, 1317, 1365, 1387, 1407, 1435, 1456, 1463, 1497, 1761, 3034, 3044, 3076, 3095, 3098, 3151, 3168, 3799
Zero-point energy: 90.4 kcal/mol
Entropy at 298.15 K (vibrations below 60 cm^-1 counted as 60): 471.1 J/(mol K)
Rotational constants (GHz): 1.166, 0.423, 0.340